# Vibrations, calculated (gas phase, harmonic)

## N#Cc1c(OC(F)(F)F)nnc2[nH]ccc12, C8H3F3N4O

Harmonic vibrations (cm^-1): 22, 62, 98, 114, 132, 154, 234, 260, 324, 333, 405, 411, 457, 462, 467, 528, 571, 582, 625, 628, 648, 664, 688, 761, 762, 810, 811, 881, 908, 914, 1010, 1090, 1102, 1129, 1203, 1237, 1253, 1262, 1284, 1332, 1347, 1439, 1452, 1494, 1530, 1617, 1636, 2284, 3262, 3278, 3679
Zero-point energy: 3.077 eV
Entropy at 298.15 K (vibrations below 60 cm^-1 counted as 60): 465.0 J/(mol K)
Rotational constants (GHz): 1.061, 0.362, 0.283

## N#Cc1c(OC(F)(F)F)nsc1Br, C5BrF3N2OS

Harmonic vibrations (cm^-1): 28, 59, 94, 105, 106, 177, 190, 265, 292, 340, 378, 444, 450, 496, 545, 555, 593, 626, 683, 726, 727, 838, 913, 948, 1012, 1206, 1232, 1264, 1304, 1423, 1483, 1586, 2290
Zero-point energy: 1.449 eV
Entropy at 298.15 K (vibrations below 60 cm^-1 counted as 60): 462.0 J/(mol K)
Rotational constants (GHz): 1.190, 0.270, 0.229

## N#Cc1c(OCS(N)(=O)=O)cccc1/C(=C/B(O)O)B(O)O, C10H12B2N2O7S

Harmonic vibrations (cm^-1): 13, 24, 34, 42, 57, 63, 76, 88, 117, 130, 139, 160, 176, 208, 227, 232, 242, 263, 294, 315, 322, 331, 395, 413, 430, 442, 474, 484, 502, 508, 515, 527, 561, 571, 574, 584, 611, 622, 642, 666, 688, 716, 745, 755, 764, 799, 807, 826, 886, 909, 929, 942, 984, 996, 999, 1030, 1043, 1048, 1084, 1096, 1141, 1164, 1195, 1196, 1206, 1234, 1269, 1285, 1309, 1324, 1365, 1367, 1408, 1417, 1431, 1470, 1477, 1490, 1504, 1586, 1618, 1641, 1644, 2276, 3042, 3099, 3114, 3193, 3209, 3222, 3546, 3668, 3699, 3849, 3854, 3870
Zero-point energy: 6.602 eV
Entropy at 298.15 K (vibrations below 60 cm^-1 counted as 60): 652.3 J/(mol K)
Rotational constants (GHz): 0.579, 0.113, 0.104

## N#Cc1c(S(N)(=O)=O)nsc1F, C4H2FN3O2S2

Harmonic vibrations (cm^-1): 24, 86, 97, 137, 160, 248, 270, 295, 303, 367, 382, 458, 464, 473, 512, 520, 555, 588, 641, 662, 722, 819, 879, 926, 1045, 1088, 1217, 1281, 1392, 1442, 1460, 1595, 1599, 2297, 3546, 3664
Zero-point energy: 1.997 eV
Entropy at 298.15 K (vibrations below 60 cm^-1 counted as 60): 438.8 J/(mol K)
Rotational constants (GHz): 1.163, 0.622, 0.441

## N#Cc1c(SCC(F)F)c[nH]c1Br, C7H5BrF2N2S

Harmonic vibrations (cm^-1): 22, 38, 48, 94, 99, 136, 169, 196, 225, 287, 333, 333, 399, 457, 477, 489, 527, 570, 598, 624, 641, 689, 779, 784, 872, 960, 1033, 1065, 1096, 1154, 1159, 1221, 1233, 1275, 1308, 1367, 1389, 1427, 1456, 1469, 1528, 1580, 2284, 3076, 3104, 3140, 3282, 3671
Zero-point energy: 3.110 eV
Entropy at 298.15 K (vibrations below 60 cm^-1 counted as 60): 487.3 J/(mol K)
Rotational constants (GHz): 0.950, 0.256, 0.249

## N#Cc1c([N+](=O)[O-])cc(Cl)c2c(C#N)cccc12, C12H4ClN3O2

Harmonic vibrations (cm^-1): 34, 36, 59, 111, 145, 165, 170, 193, 209, 218, 278, 312, 352, 388, 393, 416, 450, 463, 495, 522, 541, 570, 609, 648, 665, 692, 709, 768, 782, 810, 834, 854, 913, 955, 958, 982, 1011, 1100, 1158, 1200, 1209, 1230, 1269, 1320, 1376, 1390, 1395, 1414, 1489, 1547, 1598, 1615, 1644, 1646, 2275, 2278, 3203, 3211, 3222, 3242
Zero-point energy: 3.704 eV
Entropy at 298.15 K (vibrations below 60 cm^-1 counted as 60): 506.0 J/(mol K)
Rotational constants (GHz): 0.625, 0.317, 0.211